Distorted molecules, calculated forces (hartree/bohr, ±0.00018) and positions (bohr). Atoms in the order of the SMILES, hydrogens last

# O=[N+]([O-])[C@H]1CCC=C[C@H]1[C@@H]1CO1

Energy above the relaxed shape: 0.1227 hartree

{"atoms": ["O", "N", "O", "C", "C", "C", "C", "C", "C", "C", "C", "O", "H", "H", "H", "H", "H", "H", "H", "H", "H", "H", "H"],
 "forces": [[-0.0003, -0.0223, -0.0045], [-0.122, 0.1165, 0.0418], [0.1199, -0.0544, -0.0329], [0.0202, -0.0097, -0.0685], [-0.0033, -0.062, 0.0167], [0.1244, 0.0499, 0.0078], [-0.0051, -0.0626, -0.0538], [0.036, -0.0227, 0.0749], [-0.0064, -0.0472, 0.0018], [0.0873, 0.0736, -0.0516], [-0.1018, -0.0117, 0.0049], [0.042, -0.0544, 0.0165], [-0.0408, -0.0123, 0.0316], [-0.0054, 0.0508, 0.0021], [-0.0014, 0.0091, 0.0075], [-0.0556, -0.011, -0.0257], [-0.0311, -0.0309, 0.0332], [-0.0058, 0.0229, 0.0013], [-0.0375, 0.0703, -0.0338], [0.0016, -0.0002, 0.0054], [-0.024, 0.0036, 0.0302], [0.0133, -0.0085, -0.0087], [-0.0042, 0.0131, 0.0038]],
 "positions": [[-2.713, -5.015, -2.495], [-0.749, -4.494, -1.402], [1.294, -4.957, -1.856], [-1.124, -1.96, 0.555], [1.217, -1.623, 2.008], [0.429, 0.178, 4.103], [-0.625, 2.653, 3.18], [-1.569, 2.644, 0.752], [-1.799, 0.481, -0.992], [-0.249, 0.687, -3.306], [2.395, 2.299, -3.342], [-0.197, 3.368, -4.381], [-2.633, -2.582, 1.58], [1.743, -3.744, 2.588], [2.754, -1.048, 0.763], [2.52, 0.699, 5.209], [-0.626, -0.446, 5.594], [-0.71, 4.056, 4.593], [-2.429, 4.249, 0.338], [-3.763, 0.342, -1.654], [0.029, -0.612, -4.98], [2.695, 3.396, -1.621], [3.786, 1.597, -4.693]]}

Bond to hydrogen, length, relaxed length, force on H away from its neighbour:
C4–H13 1.927 2.057 0.0527
C5–H14 2.261 2.056 -0.0484
C5–H15 2.060 2.057 -0.0030
C6–H16 2.422 2.061 -0.0621
C6–H17 1.930 2.068 0.0526
C7–H18 1.993 2.047 0.0173
C8–H19 1.867 2.042 0.0852
C9–H20 2.077 2.066 -0.0032
C10–H21 2.137 2.051 -0.0290
C11–H22 2.063 2.045 -0.0098
C11–H23 2.062 2.045 -0.0098

# Cc1ccc(CC(=S)C(N)=O)cc1

Energy above the relaxed shape: 0.0434 hartree

{"atoms": ["C", "C", "C", "C", "C", "C", "C", "S", "C", "N", "O", "C", "C", "H", "H", "H", "H", "H", "H", "H", "H", "H", "H", "H"],
 "forces": [[0.022, 0.0027, -0.0344], [0.0318, 0.0068, 0.0129], [-0.0223, 0.0091, -0.0334], [0.0009, 0.0226, 0.007], [0.0109, -0.0001, -0.044], [-0.0071, 0.0451, -0.1411], [-0.0456, -0.058, 0.0546], [0.0463, 0.038, -0.0522], [-0.0111, 0.0064, 0.0355], [-0.0013, 0.0351, -0.0315], [0.0143, -0.0016, -0.0241], [-0.0187, -0.0235, 0.0089], [0.0278, 0.002, 0.0752], [-0.0046, -0.0128, 0.0066], [-0.0046, 0.0015, -0.0027], [-0.0152, 0.0055, 0.0314], [-0.0036, -0.0156, 0.0116], [-0.0024, -0.0106, -0.0031], [-0.0023, -0.011, 0.0174], [-0.0111, -0.0158, 0.1107], [-0.0072, -0.0063, 0.0111], [0.0089, -0.0302, 0.0137], [0.0028, 0.0015, 0.0035], [-0.0088, 0.0093, -0.0336]],
 "positions": [[-6.091, -2.323, -3.484], [-4.057, -0.983, -2.043], [-3.178, -1.842, 0.379], [-1.356, -0.639, 1.79], [-0.281, 1.614, 0.923], [1.869, 2.908, 2.447], [4.377, 2.035, 1.467], [6.056, 3.413, -0.452], [5.01, -0.557, 2.607], [6.978, -1.836, 1.676], [3.805, -1.199, 4.513], [-0.91, 2.403, -1.611], [-2.788, 1.09, -3.118], [-6.348, -4.201, -2.797], [-7.859, -1.305, -3.398], [-5.437, -2.527, -5.558], [-4.168, -3.439, 1.066], [-0.833, -1.159, 3.699], [1.781, 4.929, 1.85], [1.534, 2.536, 4.2], [7.946, -1.107, 0.173], [7.414, -3.457, 2.404], [-0.04, 4.045, -2.463], [-3.301, 1.9, -4.825]]}

Bond to hydrogen, length, relaxed length, force on H away from its neighbour:
C1–H14 2.016 2.057 0.0148
C1–H15 2.042 2.059 0.0046
C1–H16 2.184 2.059 -0.0349
C3–H17 2.001 2.044 0.0182
C4–H18 2.047 2.043 -0.0008
C6–H19 2.109 2.055 -0.0154
C6–H20 1.823 2.057 0.1117
N10–H21 1.931 1.898 -0.0146
N10–H22 1.830 1.894 0.0343
C12–H23 2.044 2.046 0.0009
C13–H24 1.958 2.046 0.0354